**Calculated isomers (isolated molecules, 298.15 K)**

C9H17N3O2S (±0.2 kcal/mol):

isomer,relative enthalpy (kcal/mol)
NN[C@@H]1CNC[C@@H]2SC[C@H](C(=O)O)C[C@@H]21,1.5
NN[C@@H]1CNC[C@@H]2SC[C@@H](C(=O)O)C[C@H]21,0.0
NN[C@@H]1CNC[C@H]2SC[C@@H](C(=O)O)C[C@@H]12,1.8
NN[C@@H]1CNC[C@@H]2SC[C@H](C(=O)O)C[C@H]21,4.1

C10H14O (±0.2 kcal/mol):

isomer,relative enthalpy (kcal/mol)
C=C(/C=C/C1CCC1)[C@@H]1CO1,0.0
C=C(/C=C\C1CCC1)[C@@H]1CO1,3.0

C4H6BNO4 (±0.2 kcal/mol):

isomer,relative enthalpy (kcal/mol)
O=CCC(=O)/N=C\B(O)O,0.9
O=CCC(=O)/N=C/B(O)O,0.0

C11H16O2S (±0.2 kcal/mol):

isomer,relative enthalpy (kcal/mol)
C=C[C@@H](CC(=O)O)S/C=C\C1CCC1,0.0
C=C[C@@H](CC(=O)O)S/C=C/C1CCC1,0.2

C11H19NO (±0.6 kcal/mol):

isomer,relative enthalpy (kcal/mol)
C=CO[C@@H](/C=C/N(C)C)C1CCC1,32.2
C=C(CO/C=C/N(C)C)C1CCC1,38.9
C=C[C@@H](N/C=C\[C@@H]1CO1)C(C)(C)C,24.8
C=C[C@@H](N/C=C\CCO)C1CCC1,22.9
CC(=O)CCN(C)/C=C/C1CCC1,10.3
CC#CCC(=O)N(C)CC(C)(C)C,0.0

C15H23N5OS3 (±0.3 kcal/mol):

isomer,relative enthalpy (kcal/mol)
Nc1ccnc(S[C@@]2(N)[C@H](NC(=O)C3CCCCC3)CS[C@@H]2S)n1,0.3
Nc1ccnc(S[C@@]2(N)[C@@H](NC(=O)C3CCCCC3)CS[C@@H]2S)n1,0.0
Nc1ccnc(S[C@@]2(N)[C@@H](NC(=O)C3CCCCC3)CS[C@H]2S)n1,0.8
Nc1ccnc(S[C@]2(N)[C@@H](NC(=O)C3CCCCC3)CS[C@@H]2S)n1,1.5